## Reaction thermochemistry, calculated (isolated molecules, 298.15 K, ±2 to 5 kJ/mol)

| reaction | reaction enthalpy (kJ/mol) |
| --- | --- |
| O=c1cc(S)[nH]c(=O)[nH]1 + ClCl -> O=c1[nH]c(S)c(Cl)c(=O)[nH]1 + Cl | -107.4 |
| O=c1cc(S)[nH]c(=O)[nH]1 + O[N+](=O)[O-] -> O=c1[nH]c(S)c([N+](=O)[O-])c(=O)[nH]1 + O | -89.5 |
| CC(C)OC(N(CCl)c1ncon1)S(=O)(=O)Nc1ccnnn1 + ClCl -> CC(C)OC(N(CCl)c1noc(Cl)n1)S(=O)(=O)Nc1ccnnn1 + Cl | -107.2 |
| CC(C)OC(N(CCl)c1ncon1)S(=O)(=O)Nc1ccnnn1 + ClCl -> CC(C)OC(Cl)(N(CCl)c1ncon1)S(=O)(=O)Nc1ccnnn1 + Cl | -92.3 |
| CC(C)OC(N(CCl)c1ncon1)S(=O)(=O)Nc1ccnnn1 + ClCl -> CC(C)OC(N(CCl)c1ncon1)S(=O)(=O)Nc1nnncc1Cl + Cl | -106.7 |
| CC(C)OC(N(CCl)c1ncon1)S(=O)(=O)Nc1ccnnn1 + ClCl -> CC(C)OC(N(c1ncon1)C(Cl)Cl)S(=O)(=O)Nc1ccnnn1 + Cl | -105.3 |
| CC(=O)CBCCCl + C -> CBCCCl + CC(C)=O | 11.3 |
| CC(=O)CBCCCl + C#N -> CC(O)(C#N)CBCCCl | -36.3 |
| CC(=O)CBCCCl + [H][H] -> CC(O)CBCCCl | -50.1 |
| CC(=O)CBCCCl + CN -> CN=C(C)CBCCCl + O | 3.8 |
| CCOC1CCN(CCCc2ccccn2)CO1 + ClCl -> CCOC1OCN(CCCc2ccccn2)CC1Cl + Cl | -125.5 |
| CCOC1CCN(CCCc2ccccn2)CO1 + ClCl -> CCOC1CC(Cl)N(CCCc2ccccn2)CO1 + Cl | -148.2 |
| CCOC1CCN(CCCc2ccccn2)CO1 + C -> CCCc1ccccn1 + CCOC1CCN(C)CO1 | 18.7 |
| CCOC1CCN(CCCc2ccccn2)CO1 + O[N+](=O)[O-] -> CCOC1CCN(CCCc2cccc([N+](=O)[O-])n2)CO1 + O | -130.2 |